## Vibrations, computed (gas phase, harmonic)

### C[C@H]1CC[C@@H](S(=O)(=O)c2nc3cccnc3[nH]2)c2ccccc21, C17H17N3O2S

Harmonic vibrations (cm^-1): 21, 26, 61, 68, 76, 129, 133, 166, 183, 224, 252, 257, 267, 285, 306, 310, 330, 356, 386, 412, 431, 450, 459, 477, 521, 526, 548, 557, 571, 587, 600, 611, 644, 647, 700, 727, 736, 770, 789, 790, 814, 822, 828, 870, 890, 922, 932, 959, 965, 974, 981, 991, 997, 1004, 1036, 1050, 1065, 1088, 1112, 1130, 1135, 1138, 1153, 1173, 1181, 1189, 1206, 1240, 1245, 1246, 1276, 1295, 1302, 1310, 1321, 1337, 1354, 1367, 1379, 1388, 1392, 1405, 1416, 1428, 1448, 1482, 1486, 1497, 1503, 1510, 1515, 1530, 1530, 1622, 1627, 1650, 1651, 2989, 3034, 3040, 3048, 3054, 3096, 3112, 3113, 3127, 3178, 3183, 3188, 3200, 3202, 3209, 3216, 3645
Zero-point energy: 8.702 eV
Entropy at 298.15 K (vibrations below 60 cm^-1 counted as 60): 576.4 J/(mol K)
Rotational constants (GHz): 0.350, 0.242, 0.221

### C[C@H]1CC[C@H](S(C)(=O)=O)N1CN, C7H16N2O2S

Harmonic vibrations (cm^-1): 46, 74, 112, 131, 161, 175, 179, 216, 244, 254, 290, 296, 349, 382, 417, 423, 474, 499, 569, 608, 645, 677, 753, 801, 843, 857, 907, 924, 951, 959, 976, 978, 1031, 1055, 1111, 1120, 1137, 1147, 1185, 1208, 1226, 1247, 1288, 1311, 1324, 1338, 1346, 1352, 1364, 1375, 1400, 1413, 1416, 1426, 1461, 1462, 1486, 1488, 1500, 1507, 1512, 1661, 2982, 3036, 3039, 3059, 3062, 3067, 3078, 3113, 3115, 3118, 3120, 3131, 3164, 3181, 3523, 3615
Zero-point energy: 6.600 eV
Entropy at 298.15 K (vibrations below 60 cm^-1 counted as 60): 469.5 J/(mol K)
Rotational constants (GHz): 1.266, 0.736, 0.558

### C[C@H]1CC[C@H](S(N)(=O)=O)CS1, C6H13NO2S2

Harmonic vibrations (cm^-1): 58, 74, 141, 159, 210, 222, 231, 237, 272, 293, 350, 370, 405, 411, 453, 499, 512, 586, 649, 659, 764, 808, 844, 850, 902, 926, 948, 988, 1045, 1052, 1090, 1100, 1125, 1133, 1182, 1192, 1206, 1246, 1282, 1294, 1312, 1332, 1356, 1390, 1394, 1406, 1415, 1476, 1482, 1500, 1504, 1506, 1593, 3023, 3029, 3037, 3040, 3059, 3072, 3074, 3107, 3114, 3124, 3125, 3537, 3649
Zero-point energy: 5.420 eV
Entropy at 298.15 K (vibrations below 60 cm^-1 counted as 60): 447.1 J/(mol K)
Rotational constants (GHz): 1.932, 0.483, 0.430

### C[C@H]1CC[C@H](S(N)(=O)=O)OC1, C6H13NO3S

Harmonic vibrations (cm^-1): 64, 71, 136, 196, 218, 237, 262, 273, 281, 316, 363, 424, 444, 468, 494, 518, 553, 587, 665, 804, 828, 878, 890, 911, 932, 982, 1007, 1028, 1060, 1093, 1122, 1144, 1155, 1186, 1206, 1228, 1262, 1279, 1324, 1332, 1350, 1358, 1389, 1398, 1416, 1422, 1429, 1489, 1495, 1505, 1508, 1508, 1595, 2976, 2992, 3014, 3030, 3038, 3060, 3083, 3103, 3110, 3116, 3117, 3532, 3649
Zero-point energy: 5.511 eV
Entropy at 298.15 K (vibrations below 60 cm^-1 counted as 60): 433.2 J/(mol K)
Rotational constants (GHz): 2.354, 0.564, 0.515

### C[C@H]1CC[C@@](S)(N(C(=O)c2nc(/C=N/O)c[nH]2)C(F)F)O1, C11H14F2N4O3S

Harmonic vibrations (cm^-1): 14, 41, 53, 59, 76, 80, 112, 137, 141, 162, 167, 183, 208, 218, 235, 243, 265, 298, 314, 332, 372, 386, 393, 394, 411, 437, 450, 485, 533, 556, 571, 584, 632, 651, 692, 709, 726, 785, 815, 820, 822, 847, 858, 892, 927, 940, 959, 981, 994, 1001, 1016, 1030, 1048, 1103, 1109, 1110, 1130, 1145, 1169, 1184, 1216, 1227, 1245, 1254, 1270, 1309, 1321, 1338, 1354, 1371, 1401, 1407, 1433, 1435, 1444, 1470, 1490, 1494, 1502, 1507, 1509, 1539, 1594, 1679, 1686, 2712, 3013, 3050, 3060, 3090, 3126, 3128, 3148, 3150, 3175, 3205, 3292, 3642, 3842
Zero-point energy: 7.137 eV
Entropy at 298.15 K (vibrations below 60 cm^-1 counted as 60): 615.6 J/(mol K)
Rotational constants (GHz): 0.570, 0.146, 0.131

### C[C@H]1CC[C@H](S)[C@H]1CO, C7H14OS

Harmonic vibrations (cm^-1): 41, 147, 179, 190, 224, 237, 253, 265, 286, 351, 376, 413, 507, 540, 639, 773, 781, 860, 890, 918, 952, 975, 983, 991, 1034, 1066, 1104, 1121, 1164, 1174, 1192, 1212, 1238, 1256, 1296, 1301, 1326, 1330, 1351, 1355, 1387, 1389, 1415, 1449, 1493, 1504, 1504, 1514, 1528, 2687, 3007, 3010, 3032, 3034, 3045, 3052, 3054, 3072, 3099, 3099, 3112, 3126, 3860
Zero-point energy: 5.503 eV
Entropy at 298.15 K (vibrations below 60 cm^-1 counted as 60): 408.7 J/(mol K)
Rotational constants (GHz): 1.947, 1.022, 0.821